Reaction energies (calculated, isolated molecules, 298.15 K, from a machine-learned potential, ±0.7 kcal/mol):

| reaction | type | heat of reaction (kcal/mol) | Gibbs energy of reaction (kcal/mol) |
| --- | --- | --- | --- |
| CC(=O)NCC(CN)CCO + ClCl ⇌ NCC(CCO)CNC(=O)CCl + Cl | chlorination of a saturated carbon | -25.7 | -25.1 |
| CC(=O)NCC(CN)CCO + C ⇌ CC(=O)NCC(C)CN + CCO | exchange of groups with methane | 4.0 | 1.1 |